Computed reaction energies (gas phase, 298.15 K, from a machine-learned potential, ±4 kJ/mol)

| reaction | type | ΔH (kJ/mol) | ΔG (kJ/mol) |
| --- | --- | --- | --- |
| CCc1cccc2ccc(C(N)=O)cc12 + O (water) = CCc1cccc2ccc(C(=O)O)cc12 + N (ammonia) | hydrolysis of the C(=O)-N bond | -1.2 | -0.7 |
| CCc1cccc2ccc(C(N)=O)cc12 + C (methane) = CC (ethane) + Cc1cccc2ccc(C(N)=O)cc12 | exchange of groups with methane | 9.3 | 5.2 |